## Isomers (computed, isolated molecules, 298.15 K)

### C10H13NO2 (±0.02 eV)

isomer: enthalpy above the lowest of these (eV)
- COCCC(=N)Oc1ccccc1: 1.179
- COCC(=O)c1cccc(CN)c1: 1.034
- CC(=O)OCc1cccc(CN)c1: 0.000

### C12H15NO2 (±0.011 eV)

- CC(=O)CCO/C=C/c1ccc(N)cc1: 0.024
- CC(=O)CCO/C=C\c1ccc(N)cc1: 0.000

### C3H3F2N3 (±0.016 eV)

- FC(F)c1c[nH]nn1: 0.683
- FC(F)n1nccn1: 0.672
- FC(F)c1nc[nH]n1: 0.031
- FC(F)c1ncn[nH]1: 0.000

### C8H8F4N4O3S2 (±0.013 eV)

- C[C@]1(F)[C@@H](S(N)(=O)=O)[C@@]1(NC(=O)c1cnns1)C(F)(F)F: 0.372
- C[C@]1(F)[C@H](S(N)(=O)=O)[C@]1(NC(=O)c1cnns1)C(F)(F)F: 0.218
- C[C@]1(F)[C@@H](S(N)(=O)=O)[C@]1(NC(=O)c1cnns1)C(F)(F)F: 0.037
- C[C@]1(F)[C@H](S(N)(=O)=O)[C@@]1(NC(=O)c1cnns1)C(F)(F)F: 0.000

### C9H15N (±0.009 eV)

- C1C[C@H]2CC[C@@H]3CC[C@@]23N1: 3.023
- C1C[C@H]2CC[C@H]3CC[C@]23N1: 0.976
- C1C[C@H]2CC[C@H]3CC[C@@]23N1: 0.539
- C1C[C@H]2CC[C@@H]3CC[C@]23N1: 0.000

### C7H8ClFOSi (±0.02 eV)

- FCO[SiH2]c1ccc(Cl)cc1: 1.182
- Fc1ccc(CO[SiH2]Cl)cc1: 0.000

### C11H15NO4 (±0.03 eV)

- COC(C[N+](=O)[O-])(OC)c1ccc(C)cc1: 4.114
- COC[C@H](CO)Cc1ccc([N+](=O)[O-])cc1: 4.070
- COc1ccc(COCOCC(N)=O)cc1: 1.493
- COC(COC(C)=O)(OC)c1ccncc1: 1.471
- COC(=O)COCOCc1ccc(N)cc1: 1.451
- CC(=O)NCOCOCOc1ccccc1: 1.288
- CN(C)COC(=O)OCOc1ccccc1: 1.271
- Nc1ccc(COCOCCC(=O)O)cc1: 0.890
- COC(CC(=O)O)(OC)c1ccc(N)cc1: 0.831
- COc1ccc(C[C@H](O)[C@H](O)C(N)=O)cc1: 0.565
- CC(=O)NC[C@H](C)OC(=O)Cc1ccco1: 0.551
- Nc1ccc(C[C@H](O)[C@H](O)CC(=O)O)cc1: 0.000

### C15H23F3OS (±0.013 eV)

- CO[C@H]1CC[C@H](C(F)(F)F)[C@@H]2[C@@H](SC)[C@@H]3CCCC[C@@]231: 0.108
- CO[C@H]1CC[C@@H](C(F)(F)F)[C@H]2[C@H](SC)[C@H]3CCCC[C@@]213: 0.049
- CO[C@H]1CC[C@H](C(F)(F)F)[C@H]2[C@H](SC)[C@H]3CCCC[C@@]213: 0.000